# Computed isomers (gas phase, 298.15 K, ±0.9 kJ/mol)

## C8H14FNO2

| isomer | ΔH relative to the lowest isomer listed (kJ/mol) |
| --- | --- |
| C/C(=C(\F)[C@H]1CCCO1)N(C)O | 0 |
| C/C(=C(/F)[C@H]1CCCO1)N(C)O | 12 |

## C16H19F3N2O2

| isomer | ΔH relative to the lowest isomer listed (kJ/mol) |
| --- | --- |
| C#C[C@]12C[C@H](C(=C)C(C)=O)NC[C@@]1(C(C)=O)CCN2C(F)(F)F | 0 |
| C#C[C@]12C[C@@H](C(=C)C(C)=O)NC[C@@]1(C(C)=O)CCN2C(F)(F)F | 2 |
| C#C[C@]12C[C@@H](C(=C)C(C)=O)NC[C@]1(C(C)=O)CCN2C(F)(F)F | 21 |
| C#C[C@]12C[C@H](C(=C)C(C)=O)NC[C@]1(C(C)=O)CCN2C(F)(F)F | 34 |

## C12H16N2O2

| isomer | ΔH relative to the lowest isomer listed (kJ/mol) |
| --- | --- |
| COC(=O)/C=C/N(C)Cc1ccc(N)cc1 | 0 |
| COC(=O)/C=C\N(C)Cc1ccc(N)cc1 | 23 |

## C8H13NO2S

| isomer | ΔH relative to the lowest isomer listed (kJ/mol) |
| --- | --- |
| CO[C@]1(C(N)=O)CS[C@@H]2C[C@@H]2C1 | 0 |
| CO[C@]1(C(N)=O)CS[C@H]2C[C@H]2C1 | 6 |

## C7H13F3OSi

| isomer | ΔH relative to the lowest isomer listed (kJ/mol) |
| --- | --- |
| C[Si](C)(C)/C=C/OCC(F)(F)F | 0 |
| C[Si](C)(C)/C=C\OCC(F)(F)F | 1 |

## C3H5NO3

| isomer | ΔH relative to the lowest isomer listed (kJ/mol) |
| --- | --- |
| CC(=O)N/C=[O+]\[O-] | 0 |
| CC(=O)N/C=[O+]/[O-] | 55 |

## C4H2F6O2

| isomer | ΔH relative to the lowest isomer listed (kJ/mol) |
| --- | --- |
| FC(F)(F)O[C@H]1O[C@@H]1C(F)(F)F | 0 |
| FC(F)(F)O[C@H]1O[C@H]1C(F)(F)F | 11 |

## C10H8N4O2

| isomer | ΔH relative to the lowest isomer listed (kJ/mol) |
| --- | --- |
| O/N=C\O/N=C/c1cnnc2ccccc12 | 0 |
| O/N=C/O/N=C/c1cnnc2ccccc12 | 8 |
| O/N=C\O/N=C\c1cnnc2ccccc12 | 10 |